Heats of reaction, calculated (isolated molecules, 298.15 K, ±0.7 kcal/mol):

reaction: type | ΔH (kcal/mol) | ΔG (kcal/mol) | log10 K
CC(C)(C)C1COC(S)C1 + chlorine, ClCl -> CC(C)(CCl)C1COC(S)C1 + hydrogen chloride, Cl: chlorination of a saturated carbon | -28.0 | -27.5 | 20.2
N#Cc1ccc(C2NC2CF)cc1 + chlorine, ClCl -> N#Cc1ccc(C2NC2C(F)Cl)cc1 + hydrogen chloride, Cl: chlorination of a saturated carbon | -30.2 | -29.4 | 21.5
CSCC[N+](C)(C)[O-] + chlorine, ClCl -> CSC(Cl)C[N+](C)(C)[O-] + hydrogen chloride, Cl: chlorination of a saturated carbon | -28.2 | -27.3 | 20.0
Cc1ccc(F)[nH]1 + chlorine, ClCl -> Cc1cc(Cl)c(F)[nH]1 + hydrogen chloride, Cl: chlorination of the aromatic ring | -25.4 | -25.1 | 18.4
FCOc1cccc(F)c1 + chlorine, ClCl -> FCOc1cc(F)cc(Cl)c1 + hydrogen chloride, Cl: chlorination of the aromatic ring | -28.3 | -27.7 | 20.3
C#Cc1cnccc1C=O + methane, C -> acetylene, C#C + Cc1cnccc1C=O: exchange of groups with methane | 7.0 | 7.1 | -5.2
NNc1cnoc1 + nitric acid, O[N+](=O)[O-] -> NNc1conc1[N+](=O)[O-] + water, O: nitration of the aromatic ring with nitric acid | -24.4 | -23.0 | 16.9
O=Cc1csc(Br)n1 + nitric acid, O[N+](=O)[O-] -> O=Cc1nc(Br)sc1[N+](=O)[O-] + water, O: nitration of the aromatic ring with nitric acid | -16.6 | -15.7 | 11.5
COc1ccc(C(=CP(C)C)C2CC2)cc1 + hydrogen chloride, Cl -> COc1ccc(C(Cl)(CP(C)C)C2CC2)cc1: addition of hydrogen chloride to the C=C bond | -13.2 | -1.0 | 0.7
C=CCC[SiH2]c1ccc(C(F)(F)F)cc1 + hydrogen bromide, Br -> CC(Br)CC[SiH2]c1ccc(C(F)(F)F)cc1: addition of hydrogen bromide to the C=C bond | -20.1 | -8.8 | 6.5
NC(=O)c1cc([N+](=O)[O-])ccc1C=O + water, O -> ammonia, N + O=Cc1ccc([N+](=O)[O-])cc1C(=O)O: hydrolysis of the C(=O)-N bond | 1.9 | 2.1 | -1.5
COc1cc(OC)on1 + chlorine, ClCl -> COc1cc(OCCl)on1 + hydrogen chloride, Cl: chlorination of a saturated carbon | -28.1 | -27.6 | 20.2